**Calculated bond strengths (isolated molecules, 298.15 K, some bonds left out, ±2 kJ/mol)**

COC=CC#N:

| bond | radicals formed | bond dissociation enthalpy (kJ/mol) |
| --- | --- | --- |
| C-C | [CH]=COC + [C]#N | 564.1 |
| C-H | CO[C]=CC#N + [H] | 467.0 |
| C-H | COC=[C]C#N + [H] | 451.8 |
| C-O | C[O] + [CH]=CC#N | 440.4 |
| C-H | [CH2]OC=CC#N + [H] | 416.7 |
| C-O | [CH3] + N#CC=C[O] | 268.0 |

CC(=O)CC1=NOCC1:

| bond | radicals formed | bond dissociation enthalpy (kJ/mol) |
| --- | --- | --- |
| C-C | [CH2]C(C)=O + [C]1=NOCC1 | 419.2 |
| C-H | [CH2]C(=O)CC1=NOCC1 + [H] | 403.6 |
| C-H | CC(=O)CC1=NO[CH]C1 + [H] | 391.8 |
| C-C | [CH3] + O=[C]CC1=NOCC1 | 357.5 |
| C-H | CC(=O)CC1=NOC[CH]1 + [H] | 351.7 |
| C-H | CC(=O)[CH]C1=NOCC1 + [H] | 338.9 |
| C-C | C[C]=O + [CH2]C1=NOCC1 | 290.5 |

O=[N+]([O-])C1CCN(Cc2ccccc2)CC1:

| bond | radicals formed | bond dissociation enthalpy (kJ/mol) |
| --- | --- | --- |
| C-H | O=[N+]([O-])C1CCN(Cc2cc[c]cc2)CC1 + [H] | 472.4 |
| C-H | O=[N+]([O-])C1CCN(Cc2[c]cccc2)CC1 + [H] | 471.5 |
| C-H | O=[N+]([O-])C1CCN(Cc2c[c]ccc2)CC1 + [H] | 471.0 |
| C-C | [CH2]N1CCC([N+](=O)[O-])CC1 + [c]1ccccc1 | 401.6 |
| C-H | O=[N+]([O-])C1C[CH]N(Cc2ccccc2)CC1 + [H] | 385.6 |
| C-H | O=[N+]([O-])C1CCN([CH]c2ccccc2)CC1 + [H] | 356.1 |
| C-N | O=[N+]([O-])C1CC[N]CC1 + [CH2]c1ccccc1 | 296.7 |
| C-N | O=[N+][O-] + [CH]1CCN(Cc2ccccc2)CC1 | 262.8 |

COC(=O)NC(=S)NC#N:

| bond | radicals formed | bond dissociation enthalpy (kJ/mol) |
| --- | --- | --- |
| C-O | C[O] + N#CNC(=S)N[C]=O | 435.1 |
| C-N | COC(=O)NC([NH])=S + [C]#N | 432.6 |
| C-N | COC([NH])=O + N#CN[C]=S | 430.6 |
| C-H | [CH2]OC(=O)NC(=S)NC#N + [H] | 421.4 |
| N-H | COC(=O)[N]C(=S)NC#N + [H] | 402.9 |
| C-N | CO[C]=O + N#CNC([NH])=S | 391.7 |
| N-H | COC(=O)NC(=S)[N]C#N + [H] | 377.5 |
| C-N | COC(=O)N[C]=S + N#C[NH] | 349.0 |
| C-O | [CH3] + N#CNC(=S)NC([O])=O | 339.8 |

CC(C)C1CC(CN)CCC1=O:

| bond | radicals formed | bond dissociation enthalpy (kJ/mol) |
| --- | --- | --- |
| C-H | [CH2]C(C)C1CC(CN)CCC1=O + [H] | 426.5 |
| N-H | CC(C)C1CC(C[NH])CCC1=O + [H] | 415.1 |
| C-H | CC(C)C1CC(CN)[CH]CC1=O + [H] | 413.8 |
| C-H | CC(C)C1[CH]C(CN)CCC1=O + [H] | 412.3 |
| C-H | CC(C)C1C[C](CN)CCC1=O + [H] | 408.4 |
| C-H | C[C](C)C1CC(CN)CCC1=O + [H] | 403.5 |
| C-H | CC(C)C1CC([CH]N)CCC1=O + [H] | 386.7 |
| C-H | CC(C)C1CC(CN)C[CH]C1=O + [H] | 382.9 |
| C-H | CC(C)[C]1CC(CN)CCC1=O + [H] | 368.1 |
| C-C | [CH3] + C[CH]C1CC(CN)CCC1=O | 365.4 |
| C-N | [CH2]C1CCC(=O)C(C(C)C)C1 + [NH2] | 359.3 |
| C-C | CC(C)C1C[CH]CCC1=O + [CH2]N | 341.5 |
| C-C | C[CH]C + NCC1C[CH]C(=O)CC1 | 326.9 |

CCC=CC(=O)CCl:

| bond | radicals formed | bond dissociation enthalpy (kJ/mol) |
| --- | --- | --- |
| C-H | CCC=[C]C(=O)CCl + [H] | 452.5 |
| C-H | CC[C]=CC(=O)CCl + [H] | 451.0 |
| C-C | [CH2]C + [CH]=CC(=O)CCl | 427.0 |
| C-H | [CH2]CC=CC(=O)CCl + [H] | 426.9 |
| C-C | [CH]=CCC + O=[C]CCl | 407.5 |
| C-H | CCC=CC(=O)[CH]Cl + [H] | 375.0 |
| C-H | C[CH]C=CC(=O)CCl + [H] | 337.0 |
| C-C | CCC=C[C]=O + [CH2]Cl | 330.5 |
| C-Cl | [CH2]C(=O)C=CCC + [Cl] | 317.7 |
| C-C | [CH3] + [CH2]C=CC(=O)CCl | 302.5 |

O=[N+]([O-])C1COC(C(F)(F)F)C1:

| bond | radicals formed | bond dissociation enthalpy (kJ/mol) |
| --- | --- | --- |
| C-F | O=[N+]([O-])C1COC([C](F)F)C1 + [F] | 532.0 |
| C-H | O=[N+]([O-])C1[CH]C(C(F)(F)F)OC1 + [H] | 420.2 |
| C-H | O=[N+]([O-])C1CO[C](C(F)(F)F)C1 + [H] | 406.1 |
| C-H | O=[N+]([O-])[C]1COC(C(F)(F)F)C1 + [H] | 402.3 |
| C-C | O=[N+]([O-])C1C[CH]OC1 + F[C](F)F | 396.7 |
| C-H | O=[N+]([O-])C1[CH]OC(C(F)(F)F)C1 + [H] | 392.8 |
| C-N | O=[N+][O-] + FC(F)(F)C1C[CH]CO1 | 249.2 |

OCCC(S)=NO:

| bond | radicals formed | bond dissociation enthalpy (kJ/mol) |
| --- | --- | --- |
| O-H | [O]CCC(S)=NO + [H] | 445.2 |
| C-C | [CH2]CO + ON=[C]S | 415.4 |
| C-O | [OH] + [CH2]CC(S)=NO | 398.9 |
| C-H | O[CH]CC(S)=NO + [H] | 395.6 |
| C-H | OC[CH]C(S)=NO + [H] | 378.7 |
| O-H | [O]N=C(S)CCO + [H] | 372.0 |
| S-H | OCCC([S])=NO + [H] | 365.4 |
| C-S | OCC[C]=NO + [SH] | 347.9 |
| C-C | [CH2]O + [CH2]C(S)=NO | 322.3 |
| N-O | [N]=C(S)CCO + [OH] | 264.9 |